## Computed electron affinities of radicals (gas phase, 298.15 K, machine-learned potential, ±0.5 kcal/mol)

| radical | anion | electron affinity (kcal/mol) |
| --- | --- | --- |
| [NH]c1c[nH]c(C=O)n1 | [NH-]c1c[nH]c(C=O)n1 | 39.3 |
| NC1=C[N]C(C=O)=N1 | Nc1c[n-]c(C=O)n1 | 61.5 |
| CCC(C)CC[S] | CCC(C)CC[S-] | 47.8 |
| [C]#Cc1c[nH]c(N)n1 | [C-]#Cc1c[nH]c(N)n1 | 61.8 |
| C#CC1=C[N]C(N)=N1 | C#Cc1c[n-]c(N)n1 | 51.8 |
| C#Cc1c[nH]c([NH])n1 | C#Cc1c[nH]c([NH-])n1 | 41.7 |